# Deprotonation enthalpies of CC(C)(C)CCc1cccc(CN)c1, calculated (isolated molecules, 298.15 K, ±0.6 kcal/mol)

ion formed	atom	deprotonation enthalpy (kcal/mol)
CC(C)(C)CCc1cccc(C[NH-])c1	N	391.0